Bond lengths and angles, computed (gas phase, atoms numbered as in the SMILES, hydrogens last):

CO[C@@H]1[C@H](O)[C@@H](CC2CCC2)[C@@H](O)CN1C:

bond	length (Å)
C1-O2	1.414
O2-C3	1.417
C3-C4	1.531
C4-O5	1.415
C4-C6	1.524
C6-C7	1.531
C7-C8	1.519
C8-C9	1.552
C9-C10	1.543
C10-C11	1.543
C6-C12	1.530
C12-O13	1.419
C12-C14	1.519
C14-N15	1.456
N15-C16	1.454
N15-C3	1.441
C11-C8	1.546

angle	value (degrees)
C1-O2-C3	113.2
O2-C3-C4	109.0
O2-C3-N15	106.4
C4-C3-N15	111.8
C3-C4-O5	110.1
C3-C4-C6	112.7
O5-C4-C6	108.1
C4-C6-C7	113.1
C4-C6-C12	107.4
C7-C6-C12	113.4
C6-C7-C8	115.3
C7-C8-C9	121.0
C7-C8-C11	117.0
C9-C8-C11	87.7

CO[C@@H]1[C@H](O)CC[C@H]1C#N:

bond	length (Å)
C1-O2	1.417
O2-C3	1.402
C3-C4	1.523
C4-O5	1.416
C4-C6	1.513
C6-C7	1.536
C7-C8	1.555
C8-C9	1.459
C9#N10	1.157
C8-C3	1.553

angle	value (degrees)
C1-O2-C3	113.6
O2-C3-C4	108.9
O2-C3-C8	114.5
C4-C3-C8	103.5
C3-C4-O5	109.8
C3-C4-C6	102.9
O5-C4-C6	108.0
C4-C6-C7	104.2
C6-C7-C8	105.3
C7-C8-C9	112.9
C7-C8-C3	105.5
C9-C8-C3	112.3
C8-C9-N10	178.4

CO[C@@H]1[C@@H](OC(=O)n2cncc2[Si](C)(C)CN)CC[C@@H]1P(C)C:

bond	length (Å)
C1-O2	1.414
O2-C3	1.415
C3-C4	1.529
C4-O5	1.450
O5-C6	1.331
C6=O7	1.203
C6-N8	1.392
N8:C9	1.379
C9:N10	1.299
N10:C11	1.385
C11:C12	1.370
C12-Si13	1.875
Si13-C14	1.860
Si13-C15	1.871
Si13-C16	1.880
C16-N17	1.474
C4-C18	1.536
C18-C19	1.543
C19-C20	1.534
C20-P21	1.852
P21-C22	1.839
P21-C23	1.835
C20-C3	1.523
C12:N8	1.402

angle	value (degrees)
C1-O2-C3	112.7
O2-C3-C4	109.3
O2-C3-C20	108.2
C4-C3-C20	103.5
C3-C4-O5	105.5
C3-C4-C18	105.6
O5-C4-C18	111.0
C4-O5-C6	114.7
O5-C6-O7	125.9
O5-C6-N8	110.8
O7-C6-N8	123.4
C6-N8-C9	126.9
C6-N8-C12	125.4
C9-N8-C12	107.7

CO[C@@H]1[C@H](OC(=O)n2cncc2[Si](C)(C)CN)CC[C@@H]1P(C)C:

bond	length (Å)
C1-O2	1.417
O2-C3	1.415
C3-C4	1.542
C4-O5	1.444
O5-C6	1.326
C6=O7	1.204
C6-N8	1.396
N8:C9	1.377
C9:N10	1.299
N10:C11	1.383
C11:C12	1.372
C12-Si13	1.873
Si13-C14	1.863
Si13-C15	1.871
Si13-C16	1.881
C16-N17	1.465
C4-C18	1.535
C18-C19	1.538
C19-C20	1.533
C20-P21	1.846
P21-C22	1.840
P21-C23	1.838
C20-C3	1.533
C12:N8	1.405

angle	value (degrees)
C1-O2-C3	113.8
O2-C3-C4	107.6
O2-C3-C20	112.9
C4-C3-C20	101.7
C3-C4-O5	112.8
C3-C4-C18	106.7
O5-C4-C18	109.0
C4-O5-C6	114.5
O5-C6-O7	126.0
O5-C6-N8	111.5
O7-C6-N8	122.4
C6-N8-C9	121.0
C6-N8-C12	131.4
C9-N8-C12	107.6

CO[C@@H]1[C@@H]2[C@@H](N(C)C)CC[C@@]2(C)[C@@H]1Oc1cncs1:

bond	length (Å)
C1-O2	1.418
O2-C3	1.395
C3-C4	1.541
C4-C5	1.510
C5-N6	1.455
N6-C7	1.454
N6-C8	1.454
C5-C9	1.576
C9-C10	1.573
C10-C11	1.525
C11-C12	1.529
C11-C13	1.559
C13-O14	1.413
O14-C15	1.347
C15:C16	1.364
C16:N17	1.372
N17:C18	1.297
C18:S19	1.729
C13-C3	1.579
S19:C15	1.733
C11-C4	1.524

angle	value (degrees)
C1-O2-C3	112.3
O2-C3-C4	114.8
O2-C3-C13	116.2
C4-C3-C13	83.7
C3-C4-C5	143.3
C3-C4-C11	91.1
C5-C4-C11	104.3
C4-C5-N6	114.4
C4-C5-C9	98.4
N6-C5-C9	112.3
C5-N6-C7	110.0
C5-N6-C8	110.4
C7-N6-C8	109.3
C5-C9-C10	108.8

CO[C@@H]1[C@@H]2[C@H](N(C)C)CC[C@]2(C)[C@H]1Oc1cncs1:

bond	length (Å)
C1-O2	1.414
O2-C3	1.399
C3-C4	1.569
C4-C5	1.529
C5-N6	1.455
N6-C7	1.453
N6-C8	1.453
C5-C9	1.530
C9-C10	1.530
C10-C11	1.534
C11-C12	1.512
C11-C13	1.544
C13-O14	1.421
O14-C15	1.347
C15:C16	1.365
C16:N17	1.379
N17:C18	1.296
C18:S19	1.730
C13-C3	1.534
S19:C15	1.726
C11-C4	1.566

angle	value (degrees)
C1-O2-C3	113.3
O2-C3-C4	120.6
O2-C3-C13	111.8
C4-C3-C13	89.9
C3-C4-C5	119.5
C3-C4-C11	89.1
C5-C4-C11	105.5
C4-C5-N6	115.1
C4-C5-C9	103.4
N6-C5-C9	116.0
C5-N6-C7	110.1
C5-N6-C8	111.3
C7-N6-C8	109.3
C5-C9-C10	102.1